Calculated conformers of O=C(OC1CCSCC1)[C@@H]1CCN[C@H](/C=N\c2nn[nH]n2)C1 (gas phase, atoms numbered as in the SMILES, hydrogens last, from a machine-learned potential, ±0.004 eV):

conformer	shape	ΔE (eV)
1	O1-C2-O3-C4 2°; C2-O3-C4-C5 -157°; O1-C2-C10-C11 9°; N13-C14-C15-N16 97°; C15-N16-C17-N18 -48°; O3 on C4 equatorial; C2 on C10 equatorial; C15 on C14 equatorial	0.000
2	O1-C2-O3-C4 3°; C2-O3-C4-C5 -156°; O1-C2-C10-C11 25°; N13-C14-C15-N16 142°; C15-N16-C17-N18 41°; O3 on C4 equatorial; C2 on C10 equatorial; C15 on C14 equatorial	0.022
3	O1-C2-O3-C4 2°; C2-O3-C4-C5 82°; O1-C2-C10-C11 14°; N13-C14-C15-N16 97°; C15-N16-C17-N18 130°; O3 on C4 equatorial; C2 on C10 equatorial; C15 on C14 equatorial	0.059
4	O1-C2-O3-C4 1°; C2-O3-C4-C5 82°; O1-C2-C10-C11 -112°; N13-C14-C15-N16 -25°; C15-N16-C17-N18 98°; O3 on C4 equatorial; C2 on C10 equatorial; C15 on C14 equatorial	0.155
5	O1-C2-O3-C4 1°; C2-O3-C4-C5 83°; O1-C2-C10-C11 139°; N13-C14-C15-N16 -29°; C15-N16-C17-N18 -73°; O3 on C4 equatorial; C2 on C10 equatorial; C15 on C14 equatorial	0.156